(BaO)16 clusters by shape (from a machine-learned potential, ±0.017 eV), computed:

shape,neighbours per atom,length × width × height (Å),energy above the lowest of the shapes tried (eV)
hollow cage,3.0,8.5 × 7.8 × 7.8,3.84
block of 2 × 4 × 4 atoms,4.0,8.0 × 8.0 × 2.8,0.00
stack of 4 rings of 8 atoms,3.5,7.9 × 6.4 × 6.3,3.16

Lowest (Å):
32
Ba16O16
Ba      0.178      0.420      0.404
O       0.332      0.431      2.894
Ba      0.057      0.308      5.589
O       0.374      0.527      8.049
O       0.336      2.909      0.417
Ba      0.017      2.989      2.976
O       0.236      2.910      5.667
Ba      0.053      2.986      8.267
Ba      0.064      5.607      0.298
O       0.240      5.683      2.899
Ba      0.017      5.603      5.591
O       0.329      5.685      8.150
O       0.391      8.066      0.516
Ba      0.070      8.286      2.977
O       0.341      8.161      5.671
Ba      0.180      8.176      8.159
O       2.489      0.528      0.517
Ba      2.808      0.308      2.976
O       2.533      0.427      5.673
Ba      2.685      0.414      8.163
Ba      2.813      2.987      0.299
O       2.633      2.909      2.900
Ba      2.852      2.986      5.593
O       2.530      2.903      8.151
O       2.541      5.682      0.421
Ba      2.855      5.600      2.979
O       2.632      5.676      5.673
Ba      2.804      5.599      8.277
Ba      2.702      8.171      0.408
O       2.545      8.159      2.898
Ba      2.818      8.275      5.595
O       2.491      8.059      8.054

* * *

(CaO)24 clusters by shape (machine-learned potential, ±0.4 kcal/mol):

shape: block of 2 × 4 × 6 atoms, stack of 4 rings of 12 atoms, stack of 8 rings of 6 atoms, block of 3 × 4 × 4 atoms, stack of 6 rings of 8 atoms
neighbours per atom: 4.2, 3.5, 3.8, 4.3, 3.7
length × width × height (Å): 11.5 × 7.0 × 2.4, 8.6 × 8.6 × 6.8, 15.9 × 4.6 × 4.0, 7.1 × 7.1 × 4.8, 11.3 × 5.5 × 5.5
energy above the lowest of the shapes tried (kcal/mol): 46.8, 245.3, 113.8, 0.0, 148.4

Lowest (Å):
atom,x,y,z
Ca,0.253,0.322,0.332
O,0.165,0.234,2.509
Ca,0.159,0.213,4.874
O,0.271,0.349,7.043
O,0.152,2.499,0.246
Ca,0.067,2.542,2.555
O,0.110,2.525,4.868
Ca,0.161,2.518,7.180
Ca,0.132,4.863,0.226
O,0.096,4.856,2.538
Ca,0.073,4.839,4.852
O,0.170,4.883,7.160
O,0.231,7.033,0.363
Ca,0.133,7.168,2.532
O,0.157,7.148,4.897
Ca,0.260,7.060,7.073
O,2.459,0.234,0.231
Ca,2.468,0.156,2.574
O,2.476,0.178,4.845
Ca,2.484,0.213,7.179
Ca,2.453,2.577,0.154
O,2.462,2.517,2.515
Ca,2.471,2.531,4.860
O,2.479,2.546,7.213
O,2.448,4.848,0.177
Ca,2.456,4.862,2.530
O,2.465,4.876,4.875
Ca,2.473,4.816,7.237
Ca,2.443,7.182,0.213
O,2.451,7.215,2.546
Ca,2.459,7.239,4.816
O,2.467,7.159,7.159
Ca,4.666,0.333,0.316
O,4.770,0.245,2.493
Ca,4.793,0.224,4.858
O,4.696,0.360,7.028
O,4.756,2.510,0.229
Ca,4.856,2.554,2.537
O,4.830,2.536,4.852
Ca,4.796,2.530,7.164
Ca,4.765,4.875,0.209
O,4.816,4.868,2.521
Ca,4.856,4.850,4.835
O,4.774,4.894,7.144
O,4.656,7.044,0.347
Ca,4.769,7.179,2.516
O,4.761,7.159,4.881
Ca,4.674,7.070,7.058